# Geometry, calculated (isolated molecules, Å, at the energy minimum)

## C[C@@H]1CCC(=O)[C@@H](S(C)(=O)=O)C1, C8H14O3S

26
C[C@@H]1CCC(=O)[C@@H](S(C)(=O)=O)C1
C -0.6917 0.3588 -0.7813
C 1.3877 1.2851 0.4456
C -0.5280 -1.1142 2.8126
H 0.6798 -1.2866 1.0503
H 0.5457 0.7962 -3.3941
C 0.0132 -0.5505 1.5079
H -1.2077 -0.4016 3.2844
H 1.8905 2.2399 0.5846
C 0.3539 1.4605 -0.6327
C 0.8032 0.7317 1.7446
H -1.0757 -2.0408 2.6439
H -1.7077 -1.1701 0.3362
H -1.5429 0.7778 -1.3193
H 1.6121 0.5499 2.4530
H -1.8185 0.4442 1.0227
C -0.0403 -0.1162 -3.4579
O -1.0198 -1.9739 -1.9233
O 0.3385 2.4085 -1.3887
H 0.4219 -0.8284 -4.1373
H 2.1122 0.5687 0.0483
C -1.1361 -0.2652 0.5452
H 0.2801 -1.3210 3.5135
S -0.0543 -0.9147 -1.8852
H 0.1426 1.4750 2.2026
H -1.0629 0.0916 -3.7578
O 1.3043 -1.2048 -1.5177

Rotational constants (GHz): 1.213, 0.729, 0.554

## S=C(C[C@@H]1CO1)[C@H]1CO1, C6H8O2S

17
S=C(C[C@@H]1CO1)[C@H]1CO1
C -0.5699 0.6631 0.3105
C 0.2654 0.5382 -0.9320
H -2.7079 -2.1150 0.0048
C -2.4657 -1.0668 0.1158
H -2.9766 -0.3809 -0.5483
H -1.3758 1.3719 0.1371
C 2.5541 0.6725 0.2048
S -0.2927 0.8852 -2.4159
H 3.6163 0.6592 0.0012
C -1.1725 -0.6765 0.6671
H 2.1893 1.4909 0.8127
H -0.4683 -1.4484 0.9532
O -2.3454 -0.6175 1.4725
H 0.0385 1.0024 1.1506
H 2.0894 -0.4230 -1.6436
C 1.6516 0.0379 -0.7681
O 1.9700 -0.5934 0.4776

Rotational constants (GHz): 1.792, 1.072, 0.740

## OCCC[C@@H](O)[C@@H](O)c1cccs1, C9H14O3S

27
OCCC[C@@H](O)[C@@H](O)c1cccs1
C -1.4082 2.2675 0.5711
O 2.4643 -0.6849 1.0303
O -2.7589 0.6902 1.8666
H 0.6246 -0.7437 2.2145
S 0.1127 -2.4969 -0.4443
H 1.0070 1.3871 1.3838
C -0.5681 1.1666 -0.0742
H -0.0966 1.5649 -0.9757
H 2.1439 0.6122 -0.5583
H -2.2108 2.5327 -0.1188
C -2.0188 1.8948 1.9158
H 0.8811 -2.5611 -3.9612
C 1.6021 -0.1343 0.0318
H -1.2379 1.8281 2.6780
C 0.7868 -2.3456 -2.9085
C 1.3817 -1.2291 -2.2624
H -2.1085 -0.0193 1.8750
H 1.9904 -0.4897 -2.7623
C 0.0788 -3.1224 -2.0368
H -0.4720 -4.0232 -2.2488
H -1.2096 0.3445 -0.3957
H 2.9998 -1.3670 0.6197
H -0.7961 3.1635 0.7118
H -2.7132 2.6754 2.2240
O -0.0929 -0.3250 1.7276
C 1.1065 -1.1734 -0.9215
C 0.5119 0.5884 0.8183

Rotational constants (GHz): 1.173, 0.430, 0.399

## OCCC[C@@H](O)[C@H](O)c1cccs1, C9H14O3S

27
OCCC[C@@H](O)[C@H](O)c1cccs1
H -0.9386 0.0929 -1.0435
C 0.7576 2.1626 -0.3799
H -3.7227 -1.3291 3.1187
S -2.6006 -1.3904 0.9562
H 0.7315 0.2882 -2.5750
C -0.4885 -1.7692 2.3376
C 0.0719 -0.2861 -0.8441
H 1.8700 0.3684 0.0911
O 0.7422 -0.5384 -2.0716
C -2.7540 -1.4348 2.6608
C -0.0652 -1.6651 -0.1948
H -0.2848 2.4729 -0.4845
C -1.5524 -1.6467 3.2735
C 0.8269 0.6938 0.0396
H 1.1991 2.4174 -3.5771
O 0.7712 2.0852 -2.7862
H 1.5854 3.6365 -1.6934
H -0.2541 -2.3293 -1.9737
O -0.6463 -2.5602 -1.1232
H 0.4161 0.6193 1.0485
H 0.5422 -1.9474 2.6068
C -0.9021 -1.6457 1.0403
H 1.1824 2.7629 0.4274
H -1.4333 -1.7251 4.3428
H 0.9411 -2.0028 0.0851
C 1.4996 2.5499 -1.6421
H 2.5051 2.1204 -1.6395

Rotational constants (GHz): 1.303, 0.377, 0.341

## CC(=O)OOC(=O)C[S@@](C)=O, C5H8O5S

19
CC(=O)OOC(=O)C[S@@](C)=O
H 2.3392 0.9571 3.2148
H -2.1730 -0.0335 -1.9155
C 1.3984 0.8946 1.3291
O -1.3021 1.0442 0.2853
O -1.2036 -2.2800 -3.0772
H -0.5513 -1.7096 0.3721
H 2.5559 2.4436 2.2476
C -1.0714 -2.2100 -0.4426
S -0.4105 -1.6391 -2.0079
H 1.0012 2.1051 3.0095
H -2.1430 -2.0240 -0.4137
O 1.2280 -0.2804 1.2199
C -0.6547 0.8041 -0.6865
O 1.1557 1.8034 0.3226
H -0.7430 0.5507 -2.8194
H -0.8728 -3.2785 -0.4129
C -1.0901 0.0631 -1.9114
O 0.6697 1.1366 -0.8440
C 1.8675 1.6527 2.5303

Rotational constants (GHz): 2.154, 0.537, 0.499

## COc1cc2cccc(OC(C)=O)c2[nH]1, C11H11NO3

26
COc1cc2cccc(OC(C)=O)c2[nH]1
C 1.4022 -0.9138 -0.0261
H 4.0729 1.0740 0.5448
H -1.5251 4.5977 0.6712
H -0.7130 -4.2738 -1.4519
C 3.0482 0.7790 0.3716
C -0.5806 -1.8830 -0.3968
H 3.5084 -1.3136 0.2048
O -1.8108 1.5753 1.1682
H -2.3321 -4.5405 -0.7603
N -0.8062 -0.5282 -0.3367
H -0.9230 -4.3615 0.3153
C 2.0573 1.7642 0.3276
C -1.3801 -4.0414 -0.6213
H -2.1183 3.9405 -0.8458
H 1.2055 -3.1445 -0.3008
C -1.3697 2.4858 0.5158
H 2.3057 2.8085 0.4466
C 0.7342 1.4230 0.1045
C 0.7452 -2.1748 -0.2485
H -3.0804 3.7324 0.6421
C -2.0799 3.7732 0.2280
C 2.7353 -0.5586 0.1850
O -1.6615 -2.6503 -0.5861
H -1.6825 -0.1430 -0.0253
C 0.4006 0.0842 -0.0617
O -0.1523 2.4892 -0.0642

Rotational constants (GHz): 0.863, 0.480, 0.318